Distorted molecules: calculated positions (Å), relaxed positions (Å), forces (kcal/mol/Å, ±0.2) and work on the way back, half of force times distance (kcal/mol); atoms in the order of the SMILES, hydrogens last

**Cc1ccc(C2C=CC=C2)cc1**

atom x y z x0 y0 z0 Fx Fy Fz work
C1 -0.989 -3.789 0.899 -1.023 -3.760 0.914 -37.1 54.1 1.7 1.4
C2 -0.479 -2.376 0.501 -0.501 -2.405 0.531 -32.1 -72.9 30.6 1.9
C3 -1.227 -1.263 0.814 -1.243 -1.250 0.792 -21.1 33.4 0.3 0.4
C4 -0.822 0.000 0.454 -0.779 0.002 0.417 57.2 -20.6 -31.1 1.8
C5 0.416 0.143 -0.234 0.449 0.138 -0.233 5.4 -12.6 5.7 0.1
C6 0.976 1.493 -0.624 0.948 1.508 -0.636 -20.9 10.2 6.1 0.3
C7 1.049 2.496 0.497 1.069 2.482 0.508 54.3 -58.9 35.2 1.1
C8 0.394 3.581 0.228 0.357 3.591 0.238 -42.9 62.6 -1.5 1.1
C9 -0.284 3.447 -1.053 -0.289 3.439 -1.071 18.4 -32.9 -17.1 0.2
C10 0.085 2.233 -1.559 0.035 2.240 -1.585 -31.7 13.5 -31.1 1.2
C11 1.161 -0.998 -0.516 1.192 -1.008 -0.494 0.0 -24.6 6.5 0.2
C12 0.710 -2.304 -0.124 0.723 -2.262 -0.116 22.3 79.7 -23.3 1.7
H13 -0.216 -4.453 1.120 -0.208 -4.451 1.119 30.3 -22.6 6.6 0.1
H14 -1.647 -3.692 1.774 -1.651 -3.701 1.801 6.6 -2.7 -2.7 0.0
H15 -1.616 -4.198 0.120 -1.626 -4.187 0.111 -0.5 -3.5 -8.1 0.0
H16 -2.187 -1.283 1.306 -2.195 -1.337 1.300 -1.8 -15.4 4.0 0.4
H17 -1.358 0.878 0.599 -1.365 0.887 0.629 -26.9 27.9 13.5 0.4
H18 1.941 1.359 -1.097 1.931 1.388 -1.107 9.0 -2.0 0.1 -0.1
H19 1.622 2.293 1.403 1.650 2.281 1.394 -4.3 2.5 -6.6 0.0
H20 0.255 4.453 0.858 0.268 4.460 0.872 5.7 -4.8 0.6 0.0
H21 -0.897 4.180 -1.533 -0.922 4.181 -1.533 -5.3 4.2 -1.9 0.1
H22 -0.282 1.799 -2.507 -0.290 1.827 -2.527 8.1 7.7 15.2 -0.1
H23 2.128 -0.928 -1.019 2.149 -0.920 -0.995 -6.4 3.9 2.6 0.0
H24 1.314 -3.133 -0.328 1.320 -3.141 -0.327 13.7 -26.2 -5.4 0.1

Sum of the work: 12.5 kcal/mol. Energy above the relaxed shape: 12.4 kcal/mol

**Sc1ccc(C2CCC2)o1**

atom x y z x0 y0 z0 Fx Fy Fz work
S1 0.976 -3.225 -2.228 0.971 -3.232 -2.219 -24.5 -10.4 21.3 0.2
C2 0.214 -1.707 -1.883 0.311 -1.643 -1.971 -5.7 30.4 -37.7 2.4
C3 -0.269 -0.739 -2.674 -0.215 -0.743 -2.843 -23.7 -7.9 -193.1 15.7
C4 -0.488 0.550 -1.995 -0.493 0.435 -2.083 -5.2 -114.4 -143.4 12.9
C5 -0.247 0.109 -0.860 -0.120 0.168 -0.802 55.3 145.3 237.6 14.7
C6 -0.073 1.002 0.480 -0.170 0.944 0.451 -59.4 -138.8 -49.6 7.6
C7 -0.947 0.174 1.671 -0.940 0.374 1.671 -53.0 423.7 -5.0 42.2
C8 0.120 0.898 2.473 0.147 0.983 2.582 -33.7 28.0 144.0 8.6
C9 1.106 0.867 1.464 1.087 1.011 1.357 -32.7 222.9 -98.9 21.7
O10 0.276 -1.015 -0.751 0.382 -1.097 -0.718 55.3 -129.5 115.7 10.1
H11 0.007 -4.023 -1.626 -0.027 -3.921 -1.648 20.0 13.2 -11.9 0.5
H12 -0.373 -0.995 -3.891 -0.380 -0.913 -3.891 1.5 23.7 78.9 1.0
H13 -0.888 1.366 -2.353 -0.917 1.359 -2.433 -40.2 91.3 -37.4 1.8
H14 -0.441 1.977 0.275 -0.523 1.949 0.218 -3.6 17.7 5.5 -0.3
H15 -1.974 0.648 1.788 -1.972 0.693 1.805 24.5 -32.2 -1.5 -0.7
H16 -0.843 -0.687 1.609 -0.891 -0.713 1.671 33.2 -323.7 -24.8 2.6
H17 -0.109 2.014 2.863 -0.120 1.990 2.896 0.1 -58.5 -29.1 0.2
H18 0.406 0.386 3.385 0.461 0.409 3.449 1.8 -1.7 13.1 0.4
H19 1.709 0.142 1.359 1.656 0.087 1.276 93.3 -127.2 -17.1 1.7
H20 1.641 1.903 1.187 1.752 1.862 1.230 -3.3 -52.0 33.5 1.6

Sum of the work: 144.9 kcal/mol. Energy above the relaxed shape: 138.4 kcal/mol

**C=C[C@H](OC(C)=O)OC(=O)CC1CCC1**

atom x y z x0 y0 z0 Fx Fy Fz work
C1 2.140 -2.095 2.761 2.124 -2.003 2.794 -119.8 115.6 9.7 6.4
C2 1.025 -1.187 2.958 1.102 -1.170 2.962 109.2 -62.8 -15.4 3.6
C3 0.991 0.070 2.166 0.923 0.033 2.105 -17.1 -78.8 -82.4 4.6
O4 0.631 1.053 2.925 0.613 1.126 2.943 -18.3 87.1 59.6 3.9
C5 0.720 2.310 2.310 0.723 2.351 2.360 -75.3 15.8 262.7 6.8
C6 0.357 3.510 3.384 0.341 3.427 3.327 11.9 -43.8 -87.4 4.2
O7 1.112 2.459 1.295 1.083 2.511 1.227 79.6 33.2 -229.2 7.5
O8 -0.232 -0.088 1.247 -0.210 -0.124 1.247 28.4 -21.4 -16.9 0.7
C9 0.039 -0.640 0.003 0.061 -0.591 0.006 87.3 41.1 56.4 2.1
O10 1.191 -0.920 -0.345 1.153 -0.952 -0.343 -52.2 -2.4 9.2 1.0
C11 -1.143 -0.556 -0.778 -1.180 -0.595 -0.842 -51.0 -68.2 -67.7 4.4
C12 -0.948 -1.071 -2.211 -0.923 -1.105 -2.240 41.3 -40.8 6.0 1.1
C13 -2.113 -1.050 -3.217 -2.076 -1.033 -3.267 11.3 30.2 -11.0 0.7
C14 -0.996 -0.653 -4.263 -1.027 -0.682 -4.344 -55.2 -43.9 -88.3 5.1
C15 -0.083 -0.260 -3.212 -0.076 -0.248 -3.206 -10.7 54.6 52.8 0.4
H16 2.835 -1.841 2.029 2.867 -1.824 2.029 24.9 2.7 -24.8 0.4
H17 2.253 -2.864 3.411 2.232 -2.887 3.404 8.7 -54.3 33.8 0.4
H18 0.302 -1.317 3.754 0.337 -1.343 3.707 -0.3 -0.3 -4.8 0.1
H19 1.835 0.273 1.455 1.796 0.247 1.495 -13.6 -8.6 21.9 0.8
H20 -0.631 3.329 3.662 -0.684 3.271 3.656 -37.8 -2.1 14.5 1.0
H21 0.989 3.387 4.208 0.982 3.374 4.204 23.3 4.4 24.7 -0.2
H22 0.433 4.434 2.795 0.439 4.393 2.846 5.1 -7.1 13.8 0.5
H23 -1.555 0.406 -0.858 -1.565 0.427 -0.867 -5.9 35.1 8.0 0.4
H24 -1.940 -1.198 -0.361 -1.934 -1.195 -0.327 7.1 7.6 6.7 0.1
H25 -0.402 -2.114 -2.232 -0.517 -2.116 -2.201 -31.9 38.4 8.9 1.9
H26 -2.816 -0.204 -3.000 -2.723 -0.180 -3.059 13.3 -14.8 -6.0 0.6
H27 -2.669 -1.942 -3.455 -2.691 -1.920 -3.410 -4.0 -6.8 6.3 0.1
H28 -1.301 0.024 -5.096 -1.296 0.057 -5.095 7.6 -0.1 19.8 0.0
H29 -0.677 -1.572 -4.849 -0.660 -1.578 -4.843 -5.0 17.8 22.5 0.0
H30 0.924 -0.541 -3.224 0.981 -0.481 -3.290 34.3 -5.4 -6.4 1.0
H31 -0.168 0.851 -3.043 -0.194 0.812 -2.979 4.7 -22.0 2.8 0.5

Sum of the work: 60.4 kcal/mol. Energy above the relaxed shape: 60.3 kcal/mol